## Calculated bond lengths and angles (isolated molecules, atoms numbered as in the SMILES, hydrogens last)

### COC(=O)CC(=O)/C=C\c1ccc(N)cc1

{"bond": "C1-O2", "length_angstrom": 1.432}
{"bond": "O2-C3", "length_angstrom": 1.338}
{"bond": "C3=O4", "length_angstrom": 1.205}
{"bond": "C3-C5", "length_angstrom": 1.504}
{"bond": "C5-C6", "length_angstrom": 1.524}
{"bond": "C6=O7", "length_angstrom": 1.213}
{"bond": "C6-C8", "length_angstrom": 1.484}
{"bond": "C8=C9", "length_angstrom": 1.344}
{"bond": "C9-C10", "length_angstrom": 1.463}
{"bond": "C10:C11", "length_angstrom": 1.399}
{"bond": "C11:C12", "length_angstrom": 1.385}
{"bond": "C12:C13", "length_angstrom": 1.398}
{"bond": "C13-N14", "length_angstrom": 1.391}
{"bond": "C13:C15", "length_angstrom": 1.397}
{"bond": "C15:C16", "length_angstrom": 1.384}
{"bond": "C16:C10", "length_angstrom": 1.399}

{"angle": "C1-O2-C3", "value_degrees": 114.3}
{"angle": "O2-C3-O4", "value_degrees": 123.9}
{"angle": "O2-C3-C5", "value_degrees": 111.8}
{"angle": "O4-C3-C5", "value_degrees": 124.3}
{"angle": "C3-C5-C6", "value_degrees": 110.0}
{"angle": "C5-C6-O7", "value_degrees": 120.4}
{"angle": "C5-C6-C8", "value_degrees": 118.3}
{"angle": "O7-C6-C8", "value_degrees": 121.0}
{"angle": "C6-C8-C9", "value_degrees": 127.5}
{"angle": "C8-C9-C10", "value_degrees": 128.1}
{"angle": "C9-C10-C11", "value_degrees": 119.5}
{"angle": "C9-C10-C16", "value_degrees": 122.6}
{"angle": "C11-C10-C16", "value_degrees": 117.8}
{"angle": "C10-C11-C12", "value_degrees": 121.4}

### CO/C=C/C(=O)CC(N)=O

{"bond": "C1-O2", "length_angstrom": 1.423}
{"bond": "O2-C3", "length_angstrom": 1.330}
{"bond": "C3=C4", "length_angstrom": 1.346}
{"bond": "C4-C5", "length_angstrom": 1.466}
{"bond": "C5=O6", "length_angstrom": 1.223}
{"bond": "C5-C7", "length_angstrom": 1.517}
{"bond": "C7-C8", "length_angstrom": 1.525}
{"bond": "C8-N9", "length_angstrom": 1.353}
{"bond": "C8=O10", "length_angstrom": 1.216}

{"angle": "C1-O2-C3", "value_degrees": 116.5}
{"angle": "O2-C3-C4", "value_degrees": 127.8}
{"angle": "C3-C4-C5", "value_degrees": 118.4}
{"angle": "C4-C5-O6", "value_degrees": 122.7}
{"angle": "C4-C5-C7", "value_degrees": 116.3}
{"angle": "O6-C5-C7", "value_degrees": 121.0}
{"angle": "C5-C7-C8", "value_degrees": 116.2}
{"angle": "C7-C8-N9", "value_degrees": 115.5}
{"angle": "C7-C8-O10", "value_degrees": 120.5}
{"angle": "N9-C8-O10", "value_degrees": 123.9}

### CO/C=C/C(=O)C[C@@H]1CO1

{"bond": "C1-O2", "length_angstrom": 1.422}
{"bond": "O2-C3", "length_angstrom": 1.335}
{"bond": "C3=C4", "length_angstrom": 1.344}
{"bond": "C4-C5", "length_angstrom": 1.471}
{"bond": "C5=O6", "length_angstrom": 1.218}
{"bond": "C5-C7", "length_angstrom": 1.519}
{"bond": "C7-C8", "length_angstrom": 1.503}
{"bond": "C8-C9", "length_angstrom": 1.460}
{"bond": "C9-O10", "length_angstrom": 1.431}
{"bond": "O10-C8", "length_angstrom": 1.433}

{"angle": "C1-O2-C3", "value_degrees": 116.0}
{"angle": "O2-C3-C4", "value_degrees": 127.4}
{"angle": "C3-C4-C5", "value_degrees": 118.7}
{"angle": "C4-C5-O6", "value_degrees": 123.6}
{"angle": "C4-C5-C7", "value_degrees": 115.8}
{"angle": "O6-C5-C7", "value_degrees": 120.6}
{"angle": "C5-C7-C8", "value_degrees": 112.4}
{"angle": "C7-C8-C9", "value_degrees": 121.4}
{"angle": "C7-C8-O10", "value_degrees": 116.5}
{"angle": "C9-C8-O10", "value_degrees": 59.3}
{"angle": "C8-C9-O10", "value_degrees": 59.4}
{"angle": "C9-O10-C8", "value_degrees": 61.3}

### CO/C=C\C(=O)CCC(=O)O

{"bond": "C1-O2", "length_angstrom": 1.423}
{"bond": "O2-C3", "length_angstrom": 1.346}
{"bond": "C3=C4", "length_angstrom": 1.342}
{"bond": "C4-C5", "length_angstrom": 1.470}
{"bond": "C5=O6", "length_angstrom": 1.219}
{"bond": "C5-C7", "length_angstrom": 1.514}
{"bond": "C7-C8", "length_angstrom": 1.514}
{"bond": "C8-C9", "length_angstrom": 1.503}
{"bond": "C9=O10", "length_angstrom": 1.204}
{"bond": "C9-O11", "length_angstrom": 1.347}

{"angle": "C1-O2-C3", "value_degrees": 114.3}
{"angle": "O2-C3-C4", "value_degrees": 124.6}
{"angle": "C3-C4-C5", "value_degrees": 128.3}
{"angle": "C4-C5-O6", "value_degrees": 119.4}
{"angle": "C4-C5-C7", "value_degrees": 120.0}
{"angle": "O6-C5-C7", "value_degrees": 120.6}
{"angle": "C5-C7-C8", "value_degrees": 111.2}
{"angle": "C7-C8-C9", "value_degrees": 111.5}
{"angle": "C8-C9-O10", "value_degrees": 125.4}
{"angle": "C8-C9-O11", "value_degrees": 112.0}
{"angle": "O10-C9-O11", "value_degrees": 122.6}

### CO/C=C/C(=O)COC

{"bond": "C1-O2", "length_angstrom": 1.421}
{"bond": "O2-C3", "length_angstrom": 1.334}
{"bond": "C3=C4", "length_angstrom": 1.344}
{"bond": "C4-C5", "length_angstrom": 1.466}
{"bond": "C5=O6", "length_angstrom": 1.218}
{"bond": "C5-C7", "length_angstrom": 1.518}
{"bond": "C7-O8", "length_angstrom": 1.406}
{"bond": "O8-C9", "length_angstrom": 1.410}

{"angle": "C1-O2-C3", "value_degrees": 116.2}
{"angle": "O2-C3-C4", "value_degrees": 127.5}
{"angle": "C3-C4-C5", "value_degrees": 118.0}
{"angle": "C4-C5-O6", "value_degrees": 124.2}
{"angle": "C4-C5-C7", "value_degrees": 118.0}
{"angle": "O6-C5-C7", "value_degrees": 117.7}
{"angle": "C5-C7-O8", "value_degrees": 111.9}
{"angle": "C7-O8-C9", "value_degrees": 111.2}

### CO/C=C/C(=O)COC(C)=O

{"bond": "C1-O2", "length_angstrom": 1.421}
{"bond": "O2-C3", "length_angstrom": 1.334}
{"bond": "C3=C4", "length_angstrom": 1.344}
{"bond": "C4-C5", "length_angstrom": 1.470}
{"bond": "C5=O6", "length_angstrom": 1.213}
{"bond": "C5-C7", "length_angstrom": 1.521}
{"bond": "C7-O8", "length_angstrom": 1.412}
{"bond": "O8-C9", "length_angstrom": 1.354}
{"bond": "C9-C10", "length_angstrom": 1.496}
{"bond": "C9=O11", "length_angstrom": 1.202}

{"angle": "C1-O2-C3", "value_degrees": 116.3}
{"angle": "O2-C3-C4", "value_degrees": 127.8}
{"angle": "C3-C4-C5", "value_degrees": 118.5}
{"angle": "C4-C5-O6", "value_degrees": 124.5}
{"angle": "C4-C5-C7", "value_degrees": 114.5}
{"angle": "O6-C5-C7", "value_degrees": 121.1}
{"angle": "C5-C7-O8", "value_degrees": 111.5}
{"angle": "C7-O8-C9", "value_degrees": 114.2}
{"angle": "O8-C9-C10", "value_degrees": 110.8}
{"angle": "O8-C9-O11", "value_degrees": 123.1}
{"angle": "C10-C9-O11", "value_degrees": 126.2}